**Vibrations, computed (isolated molecules, harmonic)**

**CC(=O)C(=O)/C=C\[C@@H](O)P(C)C, C8H13O3P**

Harmonic vibrations (cm^-1): 30, 33, 59, 80, 130, 141, 177, 183, 206, 214, 223, 254, 264, 324, 352, 382, 410, 460, 536, 583, 612, 665, 687, 696, 728, 742, 807, 836, 872, 896, 912, 919, 959, 973, 1025, 1040, 1086, 1132, 1187, 1263, 1285, 1311, 1323, 1340, 1400, 1452, 1462, 1467, 1468, 1473, 1478, 1481, 1484, 1639, 1711, 1772, 3032, 3032, 3036, 3058, 3122, 3126, 3127, 3130, 3133, 3148, 3176, 3206, 3600
Zero-point energy: 524 kJ/mol
Entropy at 298.15 K (vibrations below 60 cm^-1 counted as 60): 502.1 J/(mol K)
Rotational constants (GHz): 1.832, 0.395, 0.379

**CC(=O)C(=O)/C=C\[C@@H](O)[SiH3], C6H10O3Si**

Harmonic vibrations (cm^-1): 31, 38, 65, 133, 137, 150, 183, 230, 242, 315, 341, 368, 455, 522, 533, 594, 608, 654, 670, 702, 765, 827, 905, 908, 925, 957, 960, 965, 1020, 1039, 1086, 1119, 1155, 1253, 1286, 1320, 1401, 1451, 1467, 1473, 1475, 1636, 1711, 1772, 2244, 2266, 2276, 3052, 3058, 3128, 3141, 3176, 3210, 3632
Zero-point energy: 389 kJ/mol
Entropy at 298.15 K (vibrations below 60 cm^-1 counted as 60): 453.4 J/(mol K)
Rotational constants (GHz): 2.360, 0.565, 0.530